Computed conformers of COC(=O)CS(=O)(=O)NCOC(C)=O (isolated molecules, atoms numbered as in the SMILES, hydrogens last, machine-learned potential, ±0.4 kJ/mol):

conformer	shape	ΔE (kJ/mol)
1	C1-O2-C3-O4 0°; O2-C3-C5-S6 -140°; C3-C5-S6-O7 -178°; C5-S6-N9-C10 -153°; S6-N9-C10-O11 -65°; hydrogen bond N9-H···O4 2.28 Å	0.00
2	C1-O2-C3-O4 3°; O2-C3-C5-S6 53°; C3-C5-S6-O7 172°; C5-S6-N9-C10 -155°; S6-N9-C10-O11 -62°; hydrogen bond N9-H···O14 2.29 Å	2.43
3	C1-O2-C3-O4 2°; O2-C3-C5-S6 116°; C3-C5-S6-O7 -50°; C5-S6-N9-C10 77°; S6-N9-C10-O11 124°	3.23
4	C1-O2-C3-O4 3°; O2-C3-C5-S6 87°; C3-C5-S6-O7 -67°; C5-S6-N9-C10 -122°; S6-N9-C10-O11 -74°	11.73
5	C1-O2-C3-O4 2°; O2-C3-C5-S6 59°; C3-C5-S6-O7 43°; C5-S6-N9-C10 -54°; S6-N9-C10-O11 -69°	15.87